Calculated positions (Å) and forces (kJ/mol/Å, ±0.9), distorted molecules. Atoms in the order of the SMILES, hydrogens last

C=CCO[C@@H](C=C)CC#N:

Energy above the relaxed shape: 123.8 kJ/mol

atom	x (Å)	y (Å)	z (Å)	Fx (kJ/mol/Å)	Fy (kJ/mol/Å)	Fz (kJ/mol/Å)
C1	1.175	-1.857	1.918	-2.3	1.2	-1.4
C2	-0.087	-1.807	1.494	1.9	-1.1	0.9
C3	-0.471	-1.833	0.048	-0.9	4.6	0.8
O4	-1.254	-0.702	-0.321	-8.5	-7.3	6.3
C5	-0.535	0.521	-0.291	-82.9	-12.7	-15.6
C6	0.516	0.572	-1.357	-662.4	-120.7	-24.6
C7	1.653	0.816	-0.951	881.6	97.9	-567.5
C8	-1.609	1.588	-0.496	-6.4	-0.4	6.5
C9	-1.069	2.938	-0.362	2.3	6.8	0.7
N10	-0.625	3.999	-0.243	-2.2	-6.9	-0.7
H11	1.995	-1.908	1.213	0.6	-0.7	0.2
H12	1.421	-1.856	2.970	0.0	-0.1	-0.2
H13	-0.901	-1.745	2.207	-0.4	0.1	-0.3
H14	-1.107	-2.690	-0.165	-0.9	-1.8	-0.1
H15	0.424	-1.902	-0.576	1.4	-1.2	-0.4
H16	-0.066	0.664	0.687	-0.7	-1.0	-2.0
H17	0.170	0.394	-2.370	34.8	6.4	4.1
H18	2.146	1.003	-0.100	66.7	48.5	329.9
H19	2.528	0.879	-1.905	-219.9	-13.8	264.6
H20	-2.053	1.472	-1.484	-0.6	-0.1	-0.1
H21	-2.396	1.442	0.243	-1.4	2.3	-1.0

Bond to hydrogen, length, relaxed length, force on H away from its neighbour:
C1–H11 1.083 1.083 0.4
C1–H12 1.080 1.080 -0.2
C2–H13 1.084 1.084 0.1
C3–H14 1.088 1.088 2.0
C3–H15 1.093 1.093 1.5
C5–H16 1.094 1.094 -2.2
C6–H17 1.085 1.085 -16.0
C7–H18 1.001 1.083 322.3
C7–H19 1.296 1.081 -343.9
C8–H20 1.089 1.089 0.3
C8–H21 1.089 1.089 0.0

O=CCC(=O)/N=C\Cc1ccccc1:

Energy above the relaxed shape: 171.1 kJ/mol

atom	x (Å)	y (Å)	z (Å)	Fx (kJ/mol/Å)	Fy (kJ/mol/Å)	Fz (kJ/mol/Å)
O1	0.680	1.215	-3.216	-383.0	498.0	377.9
C2	1.218	0.429	-3.813	554.7	-577.7	-492.2
C3	1.703	-0.996	-3.276	-273.7	169.2	-170.1
C4	1.173	-1.115	-1.932	-127.1	-376.7	130.6
O5	0.309	-1.994	-1.641	169.7	257.0	-40.4
N6	1.937	-0.446	-1.002	-100.3	102.8	127.0
C7	1.386	0.416	-0.223	-61.9	-31.4	17.9
C8	-0.097	0.895	-0.195	244.7	-330.6	231.0
C9	-0.651	0.461	1.173	-85.7	-207.5	-235.8
C10	-1.014	1.383	2.080	126.4	357.1	61.3
C11	-1.528	1.081	3.343	-20.2	-96.5	-37.0
C12	-1.856	-0.207	3.674	95.2	-181.0	-324.5
C13	-1.629	-1.200	2.606	4.3	11.3	56.8
C14	-1.042	-0.929	1.350	-54.9	421.9	420.9
H15	1.639	0.593	-4.890	-80.2	-2.4	101.5
H16	1.223	-1.723	-3.927	20.1	-13.9	-4.5
H17	2.744	-1.040	-3.328	156.1	-1.2	-8.2
H18	1.975	0.751	0.626	24.0	28.1	-19.0
H19	-0.588	0.399	-0.954	-118.1	-84.6	-155.1
H20	-0.117	1.894	-0.342	-15.5	313.2	-26.2
H21	-0.697	2.486	1.823	-85.3	-204.9	70.8
H22	-1.695	1.805	4.063	-17.3	157.9	100.0
H23	-2.230	-0.545	4.615	-20.0	9.3	36.1
H24	-1.905	-2.228	2.838	0.0	12.8	-10.5
H25	-0.842	-1.599	0.625	48.1	-230.0	-208.0

Bond to hydrogen, length, relaxed length, force on H away from its neighbour:
C2–H15 1.168 1.102 -122.8
C3–H16 1.088 1.091 3.1
C3–H17 1.043 1.092 156.2
C7–H18 1.086 1.089 6.8
C8–H19 1.031 1.086 211.1
C8–H20 1.010 1.091 313.9
C10–H21 1.176 1.083 -230.6
C11–H22 1.035 1.081 182.9
C12–H23 1.068 1.079 35.9
C13–H24 1.089 1.082 -14.3
C14–H25 1.007 1.083 312.3

C[C@@H]1C(=O)NC(=O)[C@@H]1Cc1ccccc1:

Energy above the relaxed shape: 723.1 kJ/mol

atom	x (Å)	y (Å)	z (Å)	Fx (kJ/mol/Å)	Fy (kJ/mol/Å)	Fz (kJ/mol/Å)
C1	-0.042	0.477	-2.101	979.6	-246.4	-234.0
C2	-1.046	0.607	-1.246	-637.6	479.3	522.9
C3	-1.914	1.897	-1.752	-300.4	-70.0	-618.3
O4	-2.559	1.896	-2.867	210.3	-38.9	386.9
N5	-1.799	3.056	-1.041	386.7	-535.6	355.0
C6	-0.822	2.731	-0.036	12.8	433.4	539.9
O7	-0.385	3.651	0.844	-175.8	-464.7	-478.3
C8	-0.749	1.151	0.190	313.9	144.4	-218.3
C9	0.790	0.726	0.708	-378.8	951.6	141.9
C10	0.805	-0.556	1.134	-163.5	-890.3	-106.1
C11	1.673	-1.413	0.359	84.9	30.8	279.8
C12	1.936	-2.709	0.728	-337.5	-288.5	48.6
C13	0.849	-3.353	1.554	927.0	-500.6	-275.2
C14	0.007	-2.649	2.154	-881.0	67.1	421.9
C15	-0.333	-1.403	1.804	678.6	401.1	-318.1
H16	-0.198	0.233	-3.077	-134.1	-30.7	-262.1
H17	0.733	1.280	-2.145	-88.9	4.6	21.4
H18	0.719	-0.425	-1.857	-169.8	150.6	7.4
H19	-1.750	-0.157	-1.150	-84.8	-142.9	-28.4
H20	-1.965	3.957	-1.272	-83.7	298.7	-124.0
H21	-1.595	0.934	0.802	-13.1	-32.1	91.1
H22	1.472	1.254	-0.055	-56.4	-160.1	130.5
H23	0.750	1.524	1.714	64.2	-188.8	-247.6
H24	2.461	-0.943	-0.137	90.5	91.9	-128.9
H25	2.652	-3.409	0.249	-32.2	94.6	35.8
H26	1.059	-4.389	1.993	-32.7	125.0	-117.3
H27	-0.854	-3.169	2.779	198.8	79.7	-85.5
H28	-0.898	-0.755	2.263	-376.8	237.1	259.2

Bond to hydrogen, length, relaxed length, force on H away from its neighbour:
C1–H16 1.018 1.088 279.2
C1–H17 1.117 1.092 -59.2
C1–H18 1.205 1.087 -218.4
C2–H19 1.043 1.089 159.2
N5–H20 0.945 1.007 329.9
C8–H21 1.066 1.093 69.2
C9–H22 1.152 1.091 -193.3
C9–H23 1.285 1.091 -313.2
C11–H24 1.043 1.082 171.1
C12–H25 1.110 1.081 -95.9
C13–H26 1.145 1.080 -164.1
C14–H27 1.184 1.081 -224.7
C15–H28 0.975 1.082 498.2

COC[C@@H]1NC(=O)[C@@H]1CO:

Energy above the relaxed shape: 150.9 kJ/mol

atom	x (Å)	y (Å)	z (Å)	Fx (kJ/mol/Å)	Fy (kJ/mol/Å)	Fz (kJ/mol/Å)
C1	-0.984	-2.733	0.092	-86.2	67.9	145.3
O2	-0.109	-1.666	-0.287	-84.2	-120.6	-51.8
C3	0.069	-0.795	0.748	246.1	10.5	339.0
C4	1.152	0.268	0.332	-317.0	-146.0	102.1
N5	1.332	1.345	1.330	246.7	-464.9	389.8
C6	0.945	2.247	0.527	-173.5	924.1	-192.7
O7	0.936	3.522	0.646	-4.6	-384.3	-29.1
C8	0.528	1.357	-0.616	628.3	-81.6	-89.9
C9	-0.777	1.298	-1.141	-382.3	134.9	-134.8
O10	-1.015	0.306	-2.135	15.5	143.0	-24.3
H11	-0.604	-3.344	0.926	48.8	25.6	-33.4
H12	-1.170	-3.353	-0.743	-4.1	-42.1	-87.4
H13	-1.967	-2.360	0.503	80.9	3.8	-67.2
H14	-0.855	-0.307	1.111	23.8	-16.2	-30.5
H15	0.512	-1.405	1.713	-95.4	128.0	-188.5
H16	2.030	-0.248	0.027	76.4	-11.4	-37.0
H17	1.837	1.317	2.286	-119.8	49.2	-243.3
H18	1.307	1.428	-1.486	-132.9	38.3	130.3
H19	-1.011	2.297	-1.647	16.8	-124.2	86.3
H20	-1.487	1.135	-0.318	-18.1	34.2	-17.5
H21	-0.745	-0.478	-1.704	35.0	-168.3	34.6

Bond to hydrogen, length, relaxed length, force on H away from its neighbour:
C1–H11 1.101 1.092 -22.7
C1–H12 1.057 1.086 94.5
C1–H13 1.129 1.093 -93.7
C3–H14 1.106 1.095 -37.0
C3–H15 1.225 1.096 -246.8
C4–H16 1.063 1.090 79.2
N5–H17 1.082 1.006 -272.3
C8–H18 1.170 1.088 -183.1
C9–H19 1.144 1.088 -150.1
C9–H20 1.099 1.096 -6.5
O10–H21 0.935 0.966 167.3

O/C=C\C(F)(F)F:

Energy above the relaxed shape: 23.3 kJ/mol

atom	x (Å)	y (Å)	z (Å)	Fx (kJ/mol/Å)	Fy (kJ/mol/Å)	Fz (kJ/mol/Å)
O1	-0.071	-0.788	1.878	-318.6	321.0	7.6
C2	0.579	-0.929	0.746	111.5	-84.7	-65.5
C3	0.500	-0.310	-0.437	-18.0	16.9	7.2
C4	-0.422	0.792	-0.795	13.7	-8.8	-6.4
F5	0.234	1.896	-1.172	-3.4	1.6	0.0
F6	-1.230	0.465	-1.809	-3.4	2.9	-1.5
F7	-1.224	1.154	0.234	-2.9	-2.3	11.7
H8	-0.765	-0.006	1.714	198.7	-238.4	79.8
H9	1.298	-1.722	0.884	22.6	-6.6	-35.4
H10	1.165	-0.622	-1.226	0.0	-1.5	2.6

Bond to hydrogen, length, relaxed length, force on H away from its neighbour:
O1–H8 1.058 0.961 -318.8
C2–H9 1.079 1.079 15.4
C3–H10 1.078 1.078 -1.5

CC(=O)ONCOC(F)(F)F:

Energy above the relaxed shape: 20.6 kJ/mol

atom	x (Å)	y (Å)	z (Å)	Fx (kJ/mol/Å)	Fy (kJ/mol/Å)	Fz (kJ/mol/Å)
C1	0.380	-1.857	1.858	-223.0	5.4	90.1
C2	-0.699	-1.006	1.208	50.5	44.1	15.4
O3	-1.741	-1.373	0.735	36.4	16.9	19.3
O4	-0.302	0.335	1.209	-35.2	-146.4	30.4
N5	-1.238	1.157	0.518	65.2	34.4	83.0
C6	-0.561	1.650	-0.605	-72.9	-81.6	-78.2
O7	-0.279	0.604	-1.582	-16.3	-2.8	19.9
C8	0.992	0.461	-1.952	-10.2	128.1	-27.6
F9	1.815	0.175	-0.973	58.4	-14.8	118.2
F10	1.077	-0.503	-2.813	-7.9	-63.6	-102.6
F11	1.481	1.610	-2.504	-24.2	-46.1	1.0
H12	0.770	-1.341	2.717	33.0	18.3	15.5
H13	-0.041	-2.821	2.174	-0.2	42.5	-16.3
H14	1.109	-2.041	1.144	149.8	-18.8	-118.0
H15	-1.993	0.532	0.298	-53.9	-27.4	-42.0
H16	0.342	2.126	-0.339	84.9	50.3	40.0
H17	-1.240	2.318	-1.078	-34.2	61.4	-48.0

Bond to hydrogen, length, relaxed length, force on H away from its neighbour:
C1–H12 1.075 1.086 33.1
C1–H13 1.098 1.084 -41.9
C1–H14 1.037 1.089 189.9
N5–H15 1.005 1.020 66.8
C6–H16 1.055 1.086 105.5
C6–H17 1.063 1.087 81.8

O=[N+]([O-])c1cccc(/C=C\[C@@H]2CO2)c1:

Energy above the relaxed shape: 368.4 kJ/mol

atom	x (Å)	y (Å)	z (Å)	Fx (kJ/mol/Å)	Fy (kJ/mol/Å)	Fz (kJ/mol/Å)
O1	-0.220	-2.970	-1.293	82.4	-85.7	-242.0
N2	-0.842	-3.119	-0.286	522.8	1051.7	30.2
O3	-1.442	-3.944	0.123	-577.4	-864.5	301.7
C4	-0.704	-1.834	0.655	-193.6	84.4	-8.4
C5	-1.595	-1.674	1.745	146.8	-350.2	-147.0
C6	-1.521	-0.685	2.668	-122.9	104.4	-19.7
C7	-0.805	0.355	2.177	323.5	574.0	50.0
C8	0.038	0.446	0.912	-259.3	-203.5	359.4
C9	0.918	1.555	0.678	53.0	82.5	476.6
C10	1.218	2.067	-0.459	-240.1	-79.3	-454.9
C11	0.505	1.560	-1.729	1000.7	612.0	-173.5
C12	1.515	1.307	-2.968	-195.0	-23.9	26.7
O13	0.726	2.475	-2.896	-111.7	-103.0	88.9
C14	0.008	-0.727	0.193	184.8	-84.8	-155.1
H15	-2.144	-2.531	1.998	-92.1	-110.1	5.3
H16	-2.224	-0.686	3.541	115.6	25.6	-82.6
H17	-0.689	1.363	2.842	-38.8	-236.7	-147.9
H18	1.352	2.080	1.615	-79.1	-103.3	-143.6
H19	1.712	2.967	-0.629	115.0	109.7	-1.6
H20	-0.128	0.888	-1.812	-651.0	-516.1	-27.3
H21	2.536	1.525	-2.804	97.3	-12.1	17.2
H22	1.279	0.557	-3.816	15.1	122.4	157.8
H23	0.709	-0.853	-0.680	-96.0	6.4	89.8

Bond to hydrogen, length, relaxed length, force on H away from its neighbour:
C5–H15 1.049 1.079 139.5
C6–H16 1.121 1.079 -136.9
C7–H17 1.213 1.082 -281.5
C9–H18 1.158 1.084 -192.6
C10–H19 1.041 1.083 149.7
C11–H20 0.927 1.082 821.2
C12–H21 1.057 1.084 94.2
C12–H22 1.156 1.084 -198.2
C14–H23 1.127 1.078 -130.0

C=C[C@@H](NC(C)=O)OC/C=C\c1cccs1:

Energy above the relaxed shape: 96.8 kJ/mol

atom	x (Å)	y (Å)	z (Å)	Fx (kJ/mol/Å)	Fy (kJ/mol/Å)	Fz (kJ/mol/Å)
C1	1.980	-2.337	-2.187	-2.1	2.3	-0.8
C2	1.546	-1.687	-1.111	1.1	-0.1	1.1
C3	0.467	-0.644	-1.112	-3.5	-2.1	-0.3
N4	-0.374	-0.735	-2.274	1.6	5.1	4.0
C5	-0.767	0.354	-3.000	13.2	-47.0	7.2
C6	-1.730	0.056	-4.124	15.6	-334.1	-105.4
O7	-0.387	1.482	-2.753	-10.2	4.7	-10.9
O8	-0.259	-0.829	0.088	0.0	2.3	-1.1
C9	-1.109	0.281	0.387	0.8	-0.4	-2.4
C10	-1.887	-0.018	1.625	0.6	0.7	3.5
C11	-1.481	0.252	2.875	-0.4	0.2	-1.4
C12	-0.198	0.822	3.265	-0.7	0.0	-0.3
C13	1.035	0.728	2.664	-1.4	-0.6	-1.4
C14	2.050	1.423	3.372	1.1	-1.3	-1.0
C15	1.580	2.028	4.503	-1.2	2.8	4.0
S16	-0.094	1.756	4.713	2.0	-0.1	-0.9
H17	1.562	-2.153	-3.168	0.2	-0.2	0.5
H18	2.778	-3.060	-2.111	1.2	-1.6	0.2
H19	1.985	-1.873	-0.139	-0.7	0.0	-0.9
H20	0.895	0.362	-1.132	1.7	2.4	0.7
H21	-0.754	-1.637	-2.501	-0.2	2.6	-3.5
H22	-1.507	0.716	-4.956	3.7	-23.5	-13.7
H23	-1.677	-1.292	-4.550	-19.1	417.2	129.1
H24	-2.740	0.273	-3.780	-3.2	-26.7	-6.6
H25	-1.790	0.456	-0.449	0.6	-0.3	1.3
H26	-0.497	1.179	0.518	-0.5	-0.5	0.2
H27	-2.859	-0.475	1.499	-0.2	-0.1	-0.7
H28	-2.167	0.038	3.686	-0.1	-0.7	0.1
H29	1.199	0.142	1.773	0.2	0.1	1.4
H30	3.082	1.462	3.063	0.4	0.5	-0.3
H31	2.128	2.618	5.219	-0.7	-1.5	-1.8

Bond to hydrogen, length, relaxed length, force on H away from its neighbour:
C1–H17 1.082 1.082 -0.6
C1–H18 1.079 1.079 2.0
C2–H19 1.083 1.083 -1.1
C3–H20 1.093 1.093 2.9
N4–H21 1.005 1.005 -1.5
C6–H22 1.085 1.085 -3.0
C6–H23 1.415 1.088 -437.1
C6–H24 1.089 1.089 -4.4
C9–H25 1.092 1.092 -1.4
C9–H26 1.095 1.095 -0.7
C10–H27 1.081 1.081 0.3
C11–H28 1.084 1.084 0.3
C13–H29 1.079 1.079 -1.2
C14–H30 1.078 1.078 0.5
C15–H31 1.078 1.078 -2.4